Fish of single atoms of Zn, Zn15, calculated:

Start (Å):
Zn 5.44 -0.02 0.05
Zn 3.57 0.80 -0.04
Zn 1.98 1.81 0.03
Zn 0.26 2.63 0.17
Zn -1.22 1.84 0.03
Zn -2.67 0.33 0.01
Zn -4.07 -0.91 0.02
Zn -5.41 -1.97 0.02
Zn -5.47 -0.10 0.07
Zn -5.53 1.84 -0.11
Zn -3.90 0.86 -0.12
Zn -1.14 -1.73 -0.01
Zn 0.26 -2.57 -0.04
Zn 2.03 -1.71 0.03
Zn 3.73 -0.89 0.00

Relaxed: Zn15
Energy released: 6720 kJ/mol, ±2%

Relaxed positions (Å):
Zn (3.84, 0.33, -1.67); Zn (1.43, -0.32, -2.63); Zn (1.79, 1.41, -0.46); Zn (-0.38, 2.23, 0.15); Zn (-2.23, 1.92, 1.89); Zn (-0.34, 0.16, 1.82); Zn (-2.66, -0.56, 2.55); Zn (-4.49, -1.87, 1.24); Zn (-3.35, -0.73, -0.90); Zn (-4.34, 0.71, 1.06); Zn (-2.76, 1.77, -0.75); Zn (-1.03, 0.02, -1.40); Zn (-1.49, -1.72, 0.54); Zn (0.95, -1.12, 0.01); Zn (2.94, -2.00, -1.35)

Heated to 2200 K, 1.5 ps at each temperature: 15 Zn

---

Heart of single atoms of C, H, N and O, C5H5N5O5:

Start (Å):
C (-0.04, 1.16, 0.02); N (0.41, 2.13, 0.05); O (1.50, 2.73, 0.04); H (2.61, 2.64, 0.01); C (3.49, 1.94, 0.08); N (3.69, 0.95, -0.08); O (3.36, -0.23, 0.02); H (2.61, -1.03, 0.13); C (1.91, -1.92, 0.11); N (1.04, -2.63, 0.02); O (0.31, -3.46, 0.09); H (-1.03, -2.65, -0.09); C (-1.86, -1.85, 0.07); N (-2.64, -0.97, -0.09); O (-3.35, -0.19, 0.03); H (-3.69, 0.78, 0.01); C (-3.43, 1.90, 0.03); N (-2.57, 2.61, 0.01); O (-1.43, 2.64, -0.11); H (-0.52, 2.16, 0.04)

Relaxed: 5 CHNO
Energy released: 20.6 eV, ±2%

---

Heart of single atoms of Na, Na20:

Start (Å):
Na (0.05, 1.95, -0.07); Na (0.78, 3.36, -0.04); Na (2.30, 4.34, 0.01); Na (4.14, 4.26, 0.09); Na (5.48, 3.11, -0.02); Na (6.04, 1.43, -0.13); Na (5.41, -0.31, 0.02); Na (4.36, -1.66, 0.14); Na (2.91, -3.06, 0.01); Na (1.59, -4.29, 0.07); Na (0.42, -5.62, -0.02); Na (-1.50, -4.08, 0.02); Na (-2.87, -2.93, 0.03); Na (-4.27, -1.70, 0.05); Na (-5.50, -0.29, 0.08); Na (-6.05, 1.40, 0.02); Na (-5.48, 3.12, -0.12); Na (-4.15, 4.18, -0.00); Na (-2.43, 4.41, 0.00); Na (-0.83, 3.56, -0.03)

Relaxed: Na20
Energy released: 1142 kcal/mol, ±2%

Heated to 2200 K, 1.5 ps at each temperature: Na10, Na6, Na2 and 2 Na

---

Ladder of single atoms of O and P, P8O8:

Start (Å):
P 0.09 1.55 -0.08
P 0.02 3.14 -0.08
P -0.07 4.76 -0.08
P 0.02 6.31 -0.09
P -0.00 7.80 -0.05
P 0.06 9.31 -0.09
O 3.19 0.02 0.04
O 3.25 1.55 -0.11
O 3.29 3.17 -0.01
O 3.24 4.66 0.02
O 3.34 6.13 0.06
O 3.38 7.77 -0.01
O 3.34 9.35 -0.08
P 1.59 1.80 0.05
O 1.62 4.87 -0.01
P 1.59 7.97 0.02

Relaxed: P4O4, P4O2 and O2 (oxygen)
Energy released: 66.6 eV, ±2%

Heated to 2200 K, 1.5 ps at each temperature: P2O4, P3, PO2, P2 and O2

---

Pair of linked rings of single atoms of C and H, C12H12:

Start (Å):
H 2.29 -0.03 -0.09
C 1.87 1.07 0.01
H 1.06 1.79 0.01
C -0.03 2.20 0.05
H -1.08 1.84 0.08
C -1.83 1.09 -0.09
H -2.05 -0.06 -0.01
C -1.85 -1.02 0.01
H -1.18 -1.92 -0.11
C -0.10 -2.18 0.07
H 1.02 -1.89 -0.01
C 1.85 -1.14 -0.07
H 4.50 -0.08 -0.04
C 4.14 -0.03 1.19
H 3.31 -0.02 1.69
C 2.22 0.07 2.09
H 1.12 -0.03 2.01
C 0.26 0.21 1.04
H 0.14 -0.04 0.08
C 0.45 0.02 -1.08
H 1.19 0.04 -1.99
C 2.26 0.02 -2.25
H 3.34 -0.07 -1.81
C 4.14 0.06 -1.17

Relaxed: C7H6, 2 C2H2 and CH2
Energy released: 4924 kJ/mol, ±2%

Heated to 2200 K, 1.5 ps at each temperature: C8H8 and 2 C2H2

---

Tree of single atoms of Cl and Na, Na6Cl6:

Start (Å):
Cl (-0.02, -0.13, -0.10); Na (0.03, 2.41, 0.04); Cl (-0.06, 5.00, 0.04); Na (-0.11, 7.45, -0.02); Cl (0.01, 10.00, -0.05); Na (0.11, 12.31, 0.08); Cl (-5.27, 5.33, -0.02); Na (-2.63, 4.53, 0.13); Cl (2.57, 4.41, -0.01); Na (5.21, 5.27, 0.03); Cl (-3.62, 9.76, 0.02); Na (3.46, 9.63, -0.11)

Relaxed: Na6Cl6
Energy released: 11.1 eV, ±2%